## Computed reaction energies (gas phase, 298.15 K, ±3 kJ/mol)

| reaction | type | heat of reaction (kJ/mol) |
| --- | --- | --- |
| CC(=O)OOCc1ccco1 + nitric acid, O[N+](=O)[O-] -> CC(=O)OOCc1cc([N+](=O)[O-])co1 + water, O | nitration of the aromatic ring with nitric acid | -114.2 |
| CC(=O)OOCc1ccco1 + methane, C -> COOC(C)=O + 2-methylfuran, Cc1ccco1 | exchange of groups with methane | 13.5 |
| CC(=O)OOCc1ccco1 + chlorine, ClCl -> O=C(CCl)OOCc1ccco1 + hydrogen chloride, Cl | chlorination of a saturated carbon | -92.8 |
| CC(=O)OOCc1ccco1 + chlorine, ClCl -> CC(=O)OOCc1cc(Cl)co1 + hydrogen chloride, Cl | chlorination of the aromatic ring | -106.1 |
| CCc1ccc2cc(C)oc2c1 + chlorine, ClCl -> CCc1ccc2cc(C)oc2c1Cl + hydrogen chloride, Cl | chlorination of the aromatic ring | -119.0 |
| CCc1ccc2cc(C)oc2c1 + nitric acid, O[N+](=O)[O-] -> CCc1cc2oc(C)cc2cc1[N+](=O)[O-] + water, O | nitration of the aromatic ring with nitric acid | -120.6 |
| CCc1ccc2cc(C)oc2c1 + nitric acid, O[N+](=O)[O-] -> CCc1ccc2c([N+](=O)[O-])c(C)oc2c1 + water, O | nitration of the aromatic ring with nitric acid | -120.5 |
| CCc1ccc2cc(C)oc2c1 + chlorine, ClCl -> CCc1cc(Cl)c2cc(C)oc2c1 + hydrogen chloride, Cl | chlorination of the aromatic ring | -125.7 |
| CCCCCCCCC + methane, C -> 2 pentane, CCCCC | exchange of groups with methane | 8.9 |
| CCCCCCCCC + chlorine, ClCl -> CCCCCCCCCCl + hydrogen chloride, Cl | chlorination of a saturated carbon | -120.7 |
| CCCCCCCCC + chlorine, ClCl -> CCCCCC(Cl)CCC + hydrogen chloride, Cl | chlorination of a saturated carbon | -135.2 |
| N#CN1CCOC(N)C1 + chlorine, ClCl -> N#CN1CCOC(N)C1Cl + hydrogen chloride, Cl | chlorination of a saturated carbon | -117.5 |
| N#CN1CCOC(N)C1 + water, O -> NC(=O)N1CCOC(N)C1 | addition of water to the C≡N bond | -125.3 |
| N#CN1CCOC(N)C1 + chlorine, ClCl -> N#CN1CC(N)OC(Cl)C1 + hydrogen chloride, Cl | chlorination of a saturated carbon | -124.3 |